Relaxed molecules, computed positions (pm). Atoms in no particular order

atom x y z
C1 373.4 -31.5 39.1
H2 -15.1 -223.2 76.1
C3 -162.9 154.6 -131.2
H4 -209.3 -108.8 147.5
H5 147.9 -44.0 152.5
H6 453.0 -105.7 43.4
H7 406.9 48.2 -27.1
N8 254.8 -93.0 -17.4
C9 20.6 -149.3 4.2
C10 149.7 -90.9 53.3
C11 -68.7 54.2 -113.3
H12 357.0 9.5 139.3
H13 40.2 -199.9 -90.2
H14 -377.8 70.2 117.4
C15 -291.0 65.1 53.3
C16 -273.6 159.0 -47.3
H17 -151.5 228.4 -209.0
H18 18.1 50.1 -178.0
C19 -84.0 -42.0 -13.3
C20 -195.7 -34.9 69.5
Cl21 -391.8 283.7 -68.8

Bonds of each atom but hydrogen, with their lengths:
C1: H6 108.9, H7 108.9, N8 145.1, H12 109.5
C3: C11 138.8, C16 139.0, H17 107.8
N8: C1 145.1, C10 126.7
C9: H2 109.1, C10 150.0, H13 108.9, C19 150.9
C10: H5 109.7, N8 126.7, C9 150.0
C11: C3 138.8, H18 108.3, C19 139.6
C15: H14 108.0, C16 138.7, C20 139.1
C16: C3 139.0, C15 138.7, Cl21 173.2
C19: C9 150.9, C11 139.6, C20 139.2
C20: H4 108.3, C15 139.1, C19 139.2
Cl21: C16 173.2

Double bond: N8=C10
Aromatic bonds: C3:C11, C3:C16, C11:C19, C15:C16, C15:C20, C19:C20

N8=C10 E: C1 and C9 on opposite sides

SMILES: C/N=C/Cc1ccc(Cl)cc1

Atoms in the order of the SMILES: C1, N8, C10, C9, C19, C11, C3, C16, Cl21, C15, C20

atom x y z
C1 145.6 -319.5 -209.1
C2 169.0 -214.0 -122.1
H3 119.1 365.7 311.8
H4 39.8 -547.5 -321.7
H5 -184.6 -273.2 -260.8
H6 227.3 -384.8 -237.1
C7 -84.9 -256.8 -222.2
C8 18.3 -342.6 -260.9
C9 -62.0 -151.3 -135.2
H10 35.7 -432.9 -454.8
H11 -95.8 68.4 31.1
O12 -233.3 592.7 407.2
C13 96.0 -18.6 8.6
C14 -6.5 -455.5 -356.8
H15 -113.0 -473.4 -369.5
N16 -192.8 497.7 340.9
H17 -3.4 539.4 418.1
C18 49.5 176.2 148.5
C19 12.9 369.6 289.7
O20 -263.4 428.6 268.5
H21 -144.5 -87.0 -107.6
C22 65.9 -127.8 -83.3
H23 268.7 -197.7 -82.9
C24 -35.5 268.1 199.7
C25 -51.7 469.5 352.1
H26 -140.1 266.4 173.9
H27 154.6 179.8 175.8
H28 199.9 -10.9 39.4
C29 9.0 71.7 58.3

Bonds of each atom but hydrogen, with their lengths:
C1: C2 138.7, H6 108.3, C8 139.4
C2: C1 138.7, C22 139.9, H23 108.4
C7: H5 108.2, C8 139.7, C9 138.6
C8: C1 139.4, C7 139.7, C14 150.2
C9: C7 138.6, H21 108.2, C22 140.0
O12: N16 122.7
C13: C22 145.9, H28 108.6, C29 134.9
C14: H4 108.8, C8 150.2, H10 109.1, H15 108.7
N16: O12 122.7, O20 122.5, C25 144.3
C18: C24 135.2, H27 108.6, C29 143.9
C19: H3 108.5, C24 144.0, C25 134.3
O20: N16 122.5
C22: C2 139.9, C9 140.0, C13 145.9
C24: C18 135.2, C19 144.0, H26 107.7
C25: N16 144.3, H17 107.6, C19 134.3
C29: H11 108.3, C13 134.9, C18 143.9

Double bonds: O12=N16, C13=C29, C18=C24, C19=C25
Aromatic bonds: C1:C2, C1:C8, C2:C22, C7:C8, C7:C9, C9:C22

C13=C29 E: C22 and C18 on opposite sides
C18=C24 E: C29 and C19 on opposite sides
C19=C25 Z: C24 and N16 on the same side

SMILES: Cc1ccc(/C=C/C=C/C=C\[N+](=O)[O-])cc1

Atoms in the order of the SMILES: C14, C8, C7, C9, C22, C13, C29, C18, C24, C19, C25, N16, O12, O20, C2, C1

atom x y z
H1 -141.0 166.0 137.9
H2 238.9 235.9 -158.1
H3 -4.0 -230.2 53.2
C4 -316.6 -123.6 129.4
H5 108.7 97.6 147.8
C6 -84.2 -161.9 78.3
H7 -416.9 -161.2 143.8
C8 -161.1 60.3 125.6
H9 8.9 -75.3 -166.2
C10 -213.3 -210.6 96.8
H11 46.2 60.2 -274.9
C12 93.6 101.8 -66.0
C13 77.3 7.1 -184.8
H14 290.2 178.5 0.9
O15 420.0 11.8 -169.4
H16 19.9 181.9 -70.3
C17 235.8 151.3 -89.2
C18 -290.0 12.2 144.0
C19 -56.6 -26.1 92.3
H20 154.4 -53.3 70.6
C21 303.1 34.0 -157.7
C22 81.6 28.1 68.0
H23 -369.7 80.5 170.1
H24 -232.9 -316.4 85.8
O25 207.9 -48.7 -207.7

Bonds of each atom but hydrogen, with their lengths:
C4: H7 108.1, C10 138.9, C18 139.1
C6: H3 108.3, C10 139.2, C19 139.3
C8: H1 108.3, C18 138.8, C19 139.6
C10: C4 138.9, C6 139.2, H24 108.2
C12: C13 152.8, H16 108.9, C17 152.3, C22 153.4
C13: H9 108.7, H11 109.1, C12 152.8, O25 143.9
O15: C21 119.6
C17: H2 109.2, C12 152.3, H14 108.7, C21 151.6
C18: C4 139.1, C8 138.8, H23 108.2
C19: C6 139.3, C8 139.6, C22 150.4
C21: O15 119.6, C17 151.6, O25 135.7
C22: H5 109.2, C12 153.4, C19 150.4, H20 109.2
O25: C13 143.9, C21 135.7

Double bond: O15=C21
Aromatic bonds: C4:C10, C4:C18, C6:C10, C6:C19, C8:C18, C8:C19

C12 [C@H]: H16, C22, C13 anticlockwise seen from C17

SMILES: O=C1C[C@H](Cc2ccccc2)CO1

Atoms in the order of the SMILES: O15, C21, C17, C12, C22, C19, C8, C18, C4, C10, C6, C13, O25

atom x y z
H1 204.7 142.0 -106.5
C2 -89.3 115.9 274.6
H3 -23.5 -264.3 -269.8
N4 24.5 107.7 350.0
C5 58.6 -8.3 -60.4
C6 -84.0 52.0 139.0
C7 33.1 47.3 73.1
H8 -245.6 -88.9 123.1
C9 117.5 -109.3 -313.6
C10 -4.6 -123.7 -107.9
H11 -216.9 5.9 -23.4
C12 153.6 53.6 -142.2
H13 -75.0 -176.2 -45.1
C14 24.6 -174.5 -233.8
O15 -188.5 174.1 314.2
H16 91.4 35.5 331.3
H17 -292.3 80.2 119.5
H18 119.0 94.7 119.5
C19 182.8 4.7 -268.8
H20 255.5 53.6 -331.9
H21 17.2 141.3 444.4
C22 -217.1 9.4 85.2
Cl23 154.4 -172.5 -470.5

Bonds of each atom but hydrogen, with their lengths:
C2: N4 136.8, C6 150.0, O15 121.6
N4: C2 136.8, H16 100.2, H21 100.5
C5: C7 146.8, C10 139.9, C12 139.8
C6: C2 150.0, C7 134.5, C22 149.7
C7: C5 146.8, C6 134.5, H18 108.5
C9: C14 138.7, C19 138.8, Cl23 173.1
C10: C5 139.9, H13 108.0, C14 138.9
C12: H1 108.2, C5 139.8, C19 138.8
C14: H3 108.0, C9 138.7, C10 138.9
O15: C2 121.6
C19: C9 138.8, C12 138.8, H20 108.0
C22: C6 149.7, H8 109.1, H11 108.7, H17 108.8
Cl23: C9 173.1

Double bonds: C2=O15, C6=C7
Aromatic bonds: C5:C10, C5:C12, C9:C14, C9:C19, C10:C14, C12:C19

C6=C7 E: C2 and C5 on opposite sides

SMILES: C/C(=C\c1ccc(Cl)cc1)C(N)=O

Atoms in the order of the SMILES: C22, C6, C7, C5, C10, C14, C9, Cl23, C19, C12, C2, N4, O15